Geometry (calculated, gas phase, Å, at the energy minimum):

40
C14H20FN3OS
H 3.8399 3.3802 2.2959
C 1.6737 1.3556 1.8251
H -3.7127 -3.3074 -3.1639
C -2.5066 -1.6056 -3.6664
C -3.6905 -2.2397 -2.9347
C 3.0907 3.3854 3.0920
C -0.3135 -1.8027 -2.3108
C 1.7248 3.7046 2.4827
H -2.7030 -1.6692 -4.7367
H -4.5769 -2.5957 -1.0037
C 1.7542 -0.8412 2.1156
H 0.1974 -0.9034 -2.6581
S -2.2851 -2.7173 -0.5439
C -3.7254 -2.0609 -1.4233
H 0.3116 2.8262 1.0819
C 3.0911 2.0235 3.7914
H -1.6641 -0.5340 -1.2239
N 2.4717 -0.3506 3.0845
H 3.3776 4.1653 3.7973
H 1.9325 2.9620 0.4512
C 2.4203 1.0243 2.9134
H -1.3711 -3.3908 -3.3179
H 4.1081 1.6990 4.0129
H 2.5659 2.0891 4.7479
N 1.2286 0.1446 1.3029
H 1.7111 4.7254 2.1011
F -0.4213 -2.2023 -4.6108
H 0.4436 -2.5472 -2.0641
O 0.3745 0.8445 -0.7052
C 0.4481 -0.0155 0.1432
H -0.4141 -1.6797 0.9353
H -4.6134 -1.8124 -3.3336
C -1.0900 -1.4460 -1.0520
N -0.1873 -1.2195 0.0693
C -1.1817 -2.3240 -3.4438
H 0.9640 3.6425 3.2652
H -3.8299 -1.0098 -1.1510
H 1.6100 -1.8875 1.9074
H -2.4157 -0.5434 -3.4266
C 1.3628 2.7336 1.3541

Structure: O=C(N[C@H]1C[C@H](F)CCCS1)n1cnc2c1CCCC2

23
C10H9ClN2O
H -0.2926 -1.1867 2.7716
C -0.4104 2.0641 -1.5119
O 0.9052 -0.0787 -2.7244
H 2.4820 -1.9168 -0.7589
H -2.2537 1.8429 3.0318
C -0.9718 0.6846 1.9552
C 0.3065 -0.9421 0.7321
H -1.1738 2.8144 -1.3336
C -0.3138 -0.5450 1.9014
C -0.9755 1.4892 0.8099
H 0.7884 -1.9084 0.7261
H 2.3114 -2.0225 -2.5186
H -1.4630 2.4558 0.8488
C 0.9216 -3.1307 -1.4263
N 0.2388 -4.0547 -1.2962
H -0.5631 1.5783 -2.4656
C 1.7671 -1.9507 -1.5805
C 0.9532 -0.6451 -1.6529
C -0.3605 1.0966 -0.3674
C 0.2991 -0.1522 -0.4236
Cl 1.1413 2.9543 -1.6438
N -1.5543 1.1280 3.1230
H -1.7820 0.4256 3.8037

Structure: N#CCC(=O)c1ccc(N)cc1CCl

24
C11H6N4O2S
H -1.8673 -3.4035 -1.3882
H -3.4253 3.0460 -2.0712
C -2.7123 2.7979 -1.3242
C -0.4988 -2.2859 -0.1763
C -0.9457 2.1871 0.5345
C 0.6535 -1.5054 -0.1697
N 0.1925 2.8376 2.3814
N 1.7882 1.4756 3.4157
C -0.9707 -2.8007 -1.3779
H -1.0201 -2.4804 0.7502
N -0.7171 3.1266 1.4637
H -0.6610 -2.9388 -3.4960
O 2.2792 2.4537 3.9348
C -0.2915 -2.5383 -2.5628
C 0.8650 -1.7655 -2.5495
N -0.3750 0.9808 0.4586
H 2.2422 -0.6489 -1.3296
H 1.3954 -1.5659 -3.4695
C -1.9053 2.5206 -0.4742
O 2.0486 0.3056 3.6800
C 0.5119 0.6729 1.3960
C 0.7871 1.6712 2.3558
C 1.3434 -1.2490 -1.3516
S 1.2831 -0.8932 1.3698

Structure: C#Cc1nnc([N+](=O)[O-])c(Sc2ccccc2)n1

16
C4H7ClF2OS
C -0.6231 -0.5150 0.5197
F -2.9334 -0.3689 0.2181
H -1.1964 0.4241 -1.3038
C -1.9419 -1.2603 0.4656
O 0.1591 2.3061 0.5786
Cl 0.6144 -1.6722 1.0822
H 0.2513 -0.5825 -1.4780
H 2.6148 0.3126 -1.0336
H -2.1648 -1.7881 1.3903
S 0.6722 1.6524 -0.6509
F -1.9437 -2.1526 -0.5532
H -0.7004 0.2694 1.2740
H 2.2312 0.4575 0.7126
C -0.2740 0.1043 -0.8176
H 2.9506 1.8344 -0.1655
C 2.2841 0.9787 -0.2386

Structure: C[S@](=O)C[C@H](Cl)C(F)F

16
C4H7ClF2OS
S 0.8302 -1.3150 -0.7907
H 2.7930 -2.3598 -0.0275
H -0.5888 -0.7026 1.0530
C 2.0845 -1.6811 0.4396
Cl -2.3772 -0.4798 -1.1907
O 1.4700 -0.4760 -1.8322
C -1.7328 1.7421 0.1484
C -1.0851 0.5972 -0.6043
F -2.2553 1.3096 1.3196
C -0.0920 -0.1546 0.2536
H -2.5187 2.2301 -0.4238
F -0.7761 2.6568 0.4499
H 0.6311 0.5521 0.6643
H 1.6185 -2.1632 1.2979
H -0.5833 1.0008 -1.4824
H 2.5821 -0.7566 0.7253

Structure: C[S@](=O)C[C@@H](Cl)C(F)F

25
C10H13OP
H 0.6514 0.4650 -1.5794
H -1.0959 -0.1114 2.2781
H 0.7887 -3.3910 0.2651
C -0.2670 0.3455 0.3439
H -2.9043 3.0226 0.8295
P -0.7256 2.1200 0.2890
C -2.5107 2.0129 0.7143
H -0.3787 3.7149 2.0744
C -0.0754 2.6805 1.9144
C 0.4187 -0.1875 -0.7485
H 0.9837 -0.8073 -3.5430
C -0.1924 -1.8376 1.3969
H -2.6890 1.4586 1.6361
O 1.8393 -3.2990 -1.9369
H 2.5107 -0.4020 -2.7724
H -3.0480 1.5301 -0.1003
H -0.4406 2.0745 2.7440
C 1.5344 -2.1233 -1.9380
C 0.7992 -1.5304 -0.7780
C 1.8850 -1.2316 -3.1013
C 0.4880 -2.3540 0.3032
H 2.4145 -1.8198 -3.8433
H 1.0126 2.6448 1.9001
H -0.4322 -2.4766 2.2352
C -0.5664 -0.4980 1.4167

Structure: CC(=O)c1cccc(P(C)C)c1